## Conformers, calculated (isolated molecules, atoms numbered as in the SMILES, hydrogens last, machine-learned potential, ±0.4 kJ/mol)

### CN(CN)C(=O)CC(F)F

{"conformer": "1", "shape": "C1-N2-C3-N4 -77°; N2-C3-N4-H16 61°; C1-N2-C5-O6 -4°; N2-C5-C7-C8 -118°; C5-C7-C8-F9 69°", "delta_e_kj_per_mol": 0.0}
{"conformer": "2", "shape": "C1-N2-C3-N4 -82°; N2-C3-N4-H16 -58°; C1-N2-C5-O6 -5°; N2-C5-C7-C8 -121°; C5-C7-C8-F9 70°", "delta_e_kj_per_mol": 0.2}
{"conformer": "3", "shape": "C1-N2-C3-N4 -99°; N2-C3-N4-H16 -62°; C1-N2-C5-O6 172°; N2-C5-C7-C8 -159°; C5-C7-C8-F9 -170°", "delta_e_kj_per_mol": 1.8}
{"conformer": "4", "shape": "C1-N2-C3-N4 78°; N2-C3-N4-H16 78°; C1-N2-C5-O6 -165°; N2-C5-C7-C8 -174°; C5-C7-C8-F9 76°", "delta_e_kj_per_mol": 3.9}
{"conformer": "5", "shape": "C1-N2-C3-N4 -85°; N2-C3-N4-H16 60°; C1-N2-C5-O6 -3°; N2-C5-C7-C8 107°; C5-C7-C8-F9 -69°", "delta_e_kj_per_mol": 4.5}

### N#C/C=C\CC(=O)O

{"conformer": "1", "shape": "C3-C4-C5-C6 -137°; C4-C5-C6-O7 -8°; C5-C6-O8-H13 179°", "delta_e_kj_per_mol": 0.0}
{"conformer": "2", "shape": "C3-C4-C5-C6 126°; C4-C5-C6-O7 156°; C5-C6-O8-H13 -178°", "delta_e_kj_per_mol": 6.3}

13
N#C/C=C\CC(=O)O conformer 1, 0.0 kJ/mol
N 2.0509 2.4835 -1.0362
C 2.0123 1.4918 -0.4384
C 1.9583 0.2653 0.2960
C 0.8754 -0.5193 0.2939
C -0.3747 -0.2308 -0.4655
C -1.6070 -0.5139 0.3539
O -1.6260 -1.0543 1.4270
O -2.7166 -0.0984 -0.2817
H 2.8403 -0.0020 0.8578
H 0.8928 -1.4271 0.8804
H -0.4099 0.7968 -0.8252
H -0.4342 -0.8685 -1.3522
H -3.4615 -0.3232 0.2902

13
N#C/C=C\CC(=O)O conformer 2, 6.3 kJ/mol
N -1.1858 2.3440 2.0124
C -1.1766 1.9223 0.9334
C -1.1636 1.3991 -0.3980
C -0.2465 0.5159 -0.8071
C 0.8685 -0.0043 0.0386
C 0.9446 -1.5108 0.1187
O 1.9408 -2.1276 0.3786
O -0.2465 -2.0983 -0.1079
H -1.9382 1.7507 -1.0624
H -0.3063 0.1595 -1.8269
H 1.8328 0.3322 -0.3409
H 0.7819 0.3652 1.0620
H -0.1051 -3.0479 -0.0005

### C=C/C=C(/O)CSC

{"conformer": "1", "shape": "C1-C2-C3-C4 -180°; C3-C4-O5-H13 160°; C3-C4-C6-S7 -133°; C4-C6-S7-C8 62°", "delta_e_kj_per_mol": 0.0}
{"conformer": "2", "shape": "C1-C2-C3-C4 179°; C3-C4-O5-H13 4°; C3-C4-C6-S7 -104°; C4-C6-S7-C8 70°", "delta_e_kj_per_mol": 8.4}
{"conformer": "3", "shape": "C1-C2-C3-C4 -39°; C3-C4-O5-H13 162°; C3-C4-C6-S7 -137°; C4-C6-S7-C8 63°", "delta_e_kj_per_mol": 10.6}
{"conformer": "4", "shape": "C1-C2-C3-C4 -179°; C3-C4-O5-H13 1°; C3-C4-C6-S7 -91°; C4-C6-S7-C8 -67°", "delta_e_kj_per_mol": 11.9}
{"conformer": "5", "shape": "C1-C2-C3-C4 178°; C3-C4-O5-H13 -4°; C3-C4-C6-S7 87°; C4-C6-S7-C8 173°", "delta_e_kj_per_mol": 14.8}

18
C=C/C=C(/O)CSC conformer 1, 0.0 kJ/mol
C 0.7130 1.1672 2.9072
C 0.2571 1.0098 1.6566
C 1.0929 0.5860 0.5523
C 0.6948 0.4179 -0.7196
O 1.6168 0.0545 -1.6543
C -0.6920 0.6242 -1.2448
S -1.2369 -0.7577 -2.2851
C -1.1609 -2.0773 -1.0609
H 1.7516 0.9877 3.1498
H 0.0586 1.4781 3.7070
H -0.7898 1.2075 1.4633
H 2.1395 0.4010 0.7633
H 1.1338 -0.3167 -2.4059
H -0.7156 1.4937 -1.9042
H -1.4065 0.7817 -0.4427
H -1.4347 -2.9979 -1.5695
H -0.1552 -2.1715 -0.6575
H -1.8666 -1.8881 -0.2552

18
C=C/C=C(/O)CSC conformer 2, 8.4 kJ/mol
C 1.1009 2.4764 0.8821
C 0.3510 1.5185 0.3199
C 0.8221 0.6469 -0.7373
C 0.1144 -0.3400 -1.3170
O 0.6221 -1.1265 -2.3071
C -1.2799 -0.7429 -0.9846
S -1.3573 -2.2668 -0.0022
C -0.6763 -1.6527 1.5458
H 2.1209 2.6491 0.5656
H 0.7086 3.1042 1.6675
H -0.6630 1.3822 0.6739
H 1.8371 0.8160 -1.0858
H 1.5432 -0.8949 -2.4507
H -1.8120 -0.9710 -1.9071
H -1.8138 0.0484 -0.4656
H -0.6142 -2.5046 2.2185
H 0.3206 -1.2439 1.3960
H -1.3245 -0.8985 1.9881

18
C=C/C=C(/O)CSC conformer 3, 10.6 kJ/mol
C -0.7179 1.8524 1.8430
C 0.5072 1.3549 1.6329
C 1.1251 1.0687 0.3418
C 0.5235 0.5423 -0.7371
O 1.2462 0.4032 -1.8826
C -0.8940 0.0562 -0.8013
S -1.0351 -1.5208 -1.6843
C -0.0388 -2.5442 -0.5852
H -1.3664 2.1332 1.0249
H -1.0849 2.0141 2.8460
H 1.1329 1.1654 2.4984
H 2.1816 1.2854 0.2390
H 0.7768 -0.2324 -2.4429
H -1.3079 -0.0414 0.1988
H -1.5180 0.7497 -1.3674
H 0.9754 -2.1579 -0.5136
H -0.4899 -2.5862 0.4035
H -0.0157 -3.5426 -1.0139

18
C=C/C=C(/O)CSC conformer 4, 11.9 kJ/mol
C -0.5106 -2.6372 -2.1347
C -0.1124 -1.8216 -1.1493
C 0.1437 -0.4076 -1.3311
C 0.5659 0.4275 -0.3673
O 0.7538 1.7665 -0.5782
C 0.8888 0.0613 1.0421
S -0.5069 0.1806 2.1933
C -0.7689 1.9622 2.2034
H -0.6578 -2.2702 -3.1420
H -0.6990 -3.6839 -1.9519
H 0.0093 -2.2308 -0.1540
H -0.0421 0.0003 -2.3205
H 0.5171 1.9719 -1.4868
H 1.2199 -0.9719 1.1048
H 1.6965 0.6995 1.3992
H 0.1494 2.4812 2.4695
H -1.1244 2.3160 1.2404
H -1.5223 2.1563 2.9631